# Reaction enthalpies from bond strengths, computed (isolated molecules, 298.15 K, bond dissociation enthalpies in kJ/mol, from a machine-learned potential, ±2 kJ/mol)

C#CC(N)C(=O)NCCl + chlorine (ClCl) → NCl + C#CC(Cl)C(=O)NCCl
Broken: N-C in C#CC(N)C(=O)NCCl 295, Cl-Cl in chlorine (ClCl) 242
Formed: N-Cl in NCl 256, C-Cl in C#CC(Cl)C(=O)NCCl 264
ΔH = 537 - 520 = 17 kJ/mol